**Enthalpies of isomers (calculated, isolated molecules, 298.15 K)**

C9H10FNO2 (±0.2 kcal/mol):

isomer,relative enthalpy (kcal/mol)
O/N=C\c1cccc(C[C@H](O)F)c1,2.2
O/N=C/c1cccc(C[C@H](O)F)c1,0.0

C6H12N2O (±0.19 kcal/mol):

isomer,relative enthalpy (kcal/mol)
C=C[C@H](O)N/C=C\CN,0.2
C=C[C@H](O)N/C=C/CN,0.0

C4H5NO2S2 (±0.4 kcal/mol):

isomer,relative enthalpy (kcal/mol)
C[S@](=O)c1cc(S)no1,64.4
N#CCSSCC(=O)O,0.0

C8H7F3O (±0.2 kcal/mol):

isomer,relative enthalpy (kcal/mol)
C/C(=C/C(F)(F)F)c1ccco1,2.9
C/C(=C\C(F)(F)F)c1ccco1,0.0